Geometry (computed, gas phase, Å, at the energy minimum)

14
C3H4ClNO5
O 0.5505 0.9442 2.7104
O -1.2699 1.5398 1.4575
O -0.3433 1.3558 0.4167
H 1.1828 -1.5009 -2.6274
C -0.2232 0.0077 0.1100
O -1.3684 1.4069 3.6447
O -0.7911 -0.8577 0.6926
C 0.4038 -1.3125 -1.8966
Cl -1.0954 -0.9774 -2.8007
C 0.7633 -0.1359 -1.0162
H 0.8208 0.7868 -1.5887
H 1.7389 -0.3099 -0.5563
H 0.2260 -2.2028 -1.3026
N -0.5948 1.2559 2.7565
SMILES: O=C(CCCl)OO[N+](=O)[O-]

14
C3H4FNO5
H -0.2940 1.1403 2.2938
F 1.4782 0.2194 2.4905
O 0.5785 -0.7243 -1.1311
H -0.2931 -0.3905 3.2105
O 0.1256 1.3392 -0.2851
O -0.0153 0.8952 -4.0443
C 0.1048 0.1295 2.3418
H 0.3085 -1.5981 1.0745
N -0.3034 0.3226 -3.0446
C 0.1803 0.1619 -0.1383
O 0.9379 -0.0273 -2.2972
O -1.3354 -0.0074 -2.5574
H -1.2731 -0.8237 1.0093
C -0.1998 -0.6365 1.0777
SMILES: O=C(CCF)OO[N+](=O)[O-]

15
C3H5NO6
C 0.6217 -0.2312 1.1094
O -0.3326 0.9035 -0.8073
H 0.1783 2.3717 0.8309
H -1.0867 0.8205 1.8873
C 0.2604 -0.0142 -0.3297
O 0.5125 2.1252 1.6977
O 0.4911 -0.8829 -2.4429
H 0.2485 0.6380 3.0269
H 1.7089 -0.2076 1.1924
O -1.1263 -1.1298 -3.9055
C 0.0008 0.8437 1.9883
H 0.2916 -1.2286 1.4029
O 0.7278 -1.0875 -1.0725
O -1.5782 -1.6481 -1.8326
N -0.9179 -1.2726 -2.7451
SMILES: O=C(CCO)OO[N+](=O)[O-]